Computed bonds broken and formed (isolated molecules, 298.15 K, bond dissociation enthalpies in kcal/mol, ±0.6 kcal/mol)

NCCNC(=O)OCN + methane (C) -> methylamine (CN) + COC(=O)NCCN; broken N-C in NCCNC(=O)OCN 90.0, C-H in methane (C) 104.7; formed N-C in methylamine (CN) 84.2, C-H in COC(=O)NCCN 98.8; ΔH 194.7 - 183.0 = 11.7 kcal/mol

CCc1cc2ccc(C(F)(F)F)cc2o1 + hydrogen bromide (Br) -> FC(F)(F)c1ccc2cc(CCBr)oc2c1 + hydrogen ([H][H]); broken C-H in CCc1cc2ccc(C(F)(F)F)cc2o1 102.6, Br-H in hydrogen bromide (Br) 87.2; formed C-Br in FC(F)(F)c1ccc2cc(CCBr)oc2c1 71.2, H-H in hydrogen ([H][H]) 104.1; ΔH 189.8 - 175.3 = 14.5 kcal/mol

NCOC(=O)c1cccc(C(=O)O)c1 + hydrogen sulfide (S) -> O=C(O)S + NCOC(=O)c1ccccc1; broken C-C in NCOC(=O)c1cccc(C(=O)O)c1 105.4, S-H in hydrogen sulfide (S) 90.9; formed C-S in O=C(O)S 78.1, C-H in NCOC(=O)c1ccccc1 111.4; ΔH 196.3 - 189.5 = 6.8 kcal/mol